# Binding of pairs of molecules, computed (isolated molecules, best geometry found, against the relaxed molecules far apart, ±0.1 kcal/mol)

pair: binding energy (kcal/mol) | closest contact
- CC#CF with c1ccccc1 (benzene): 2.8 | H···C 2.85 Å
- CBOC(C)=O with C#C (acetylene): 3.9 | O···H 2.28 Å
- O=C(F)CCCl with Clc1ccccc1 (chlorobenzene): 4.2 | H···C 2.77 Å
- C#CCC1C=C1 with Clc1ccccc1 (chlorobenzene): 4.3 | H···C 2.83 Å
- Sc1ccco1 with CNC (dimethylamine): 4.4 | H···N 2.33 Å
- O=C1NC[C@@H]1F with C#C (acetylene): 5.0 | O···H 2.28 Å
- CS/C=N/CS with ClC(Cl)Cl (chloroform): 6.3 | N···H 2.61 Å
- C=C[C@@H](O)SC with Oc1ccccc1 (phenol): 6.6 | O···H 1.91 Å
- NC=O (formamide) with C#N (hydrogen cyanide): 6.8 | O···H 1.99 Å
- Br[C@@H]1CCN=N1 with Oc1ccccc1 (phenol): 8.0 | N···H 2.32 Å
- C=CC(=O)C[SiH3] with CC(=O)O (acetic acid): 8.1 | O···H 1.84 Å
- CN(C)[C@@H]1CS1 with CC(=O)O (acetic acid): 11.1 | N···H 1.77 Å